Torsional profiles (calculated, gas phase, the rest relaxed at each angle, atoms numbered as in the SMILES, hydrogens last, ±0.4 kJ/mol):

**FC(F)(F)C1=CCC1**

F1-C2-C5-C6 angle (degrees),relative energy (kJ/mol)
0,0
60,7
120,0
180,7
240,0
300,7

**Clc1ccc([C@@H]2CCN=N2)cc1**

C4-C5-C6-C7 angle (degrees),relative energy (kJ/mol)
0,4
60,1
120,2
180,5
240,1
300,2

**c1cc(C2CCCCC2)ccn1**

C2-C3-C4-C5 angle (degrees),relative energy (kJ/mol)
0,6
60,0
120,0
180,6
240,0
300,0

**C[C@@H](N)C1CC1**

C1-C2-C4-C5 angle (degrees),relative energy (kJ/mol)
0,16
60,6
120,12
180,12
240,12
300,11